Effects of one substituent (computed, isolated molecules, 298.15 K, ±0.02 eV):

Bond dissociation enthalpy

| substituent | molecule | product | bond dissociation enthalpy (eV) |
| --- | --- | --- | --- |
| cyclopropyl | COCCCCCC1CC1 | [CH2]COC + [CH2]CCC1CC1 | 3.893 |
| dimethylamino | COCCCCCN(C)C | [CH2]COC + [CH2]CCN(C)C | 3.890 |
| mercapto | COCCCCCS | [CH2]COC + [CH2]CCS | 3.895 |
| tert-butyl | COCCCCCC(C)(C)C | [CH2]COC + [CH2]CCC(C)(C)C | 3.898 |
| amino | COCCCCCN | [CH2]COC + [CH2]CCN | 3.879 |
| methylthio | COCCCCCSC | [CH2]COC + [CH2]CCSC | 3.896 |
| chloro | COCCCCCCl | [CH2]COC + [CH2]CCCl | 3.917 |
| nitro | COCCCCC[N+](=O)[O-] | [CH2]COC + [CH2]CC[N+](=O)[O-] | 3.939 |
| cyano | COCCCCCC#N | [CH2]COC + [CH2]CCC#N | 3.926 |
| aminomethyl | COCCCCCCN | [CH2]COC + [CH2]CCCN | 3.899 |
| hydroxymethyl | COCCCCCCO | [CH2]COC + [CH2]CCCO | 3.906 |
| carbamoyl | COCCCCCC(N)=O | [CH2]COC + [CH2]CCC(N)=O | 3.919 |

| substituent | molecule | product | bond dissociation enthalpy (eV) |
| --- | --- | --- | --- |
| dimethylamino | C=CCNC(=O)C(N)N(C)C | C=CCNC(=O)[CH]N(C)C + [NH2] | 3.451 |
| tert-butyl | C=CCNC(=O)C(N)C(C)(C)C | C=CCNC(=O)[CH]C(C)(C)C + [NH2] | 3.574 |
| carboxy | C=CCNC(=O)C(N)C(=O)O | C=CCNC(=O)[CH]C(=O)O + [NH2] | 3.630 |
| trifluoromethyl | C=CCNC(=O)C(N)C(F)(F)F | C=CCNC(=O)[CH]C(F)(F)F + [NH2] | 3.746 |
| amino | C=CCNC(=O)C(N)N | C=CCNC(=O)[CH]N + [NH2] | 3.405 |
| hydroxymethyl | C=CCNC(=O)C(N)CO | C=CCNC(=O)[CH]CO + [NH2] | 3.693 |
| 4-nitrophenyl | C=CCNC(=O)C(N)c1ccc([N+](=O)[O-])cc1 | C=CCNC(=O)[CH]c1ccc([N+](=O)[O-])cc1 + [NH2] | 3.198 |
| cyclopropyl | C=CCNC(=O)C(N)C1CC1 | C=CCNC(=O)[CH]C1CC1 + [NH2] | 3.510 |
| methoxycarbonyl | C=CCNC(=O)C(N)C(=O)OC | C=CCNC(=O)[CH]C(=O)OC + [NH2] | 3.424 |
| methylthio | C=CCNC(=O)C(N)SC | C=CCNC(=O)[CH]SC + [NH2] | 3.366 |
| cyano | C=CCNC(=O)C(N)C#N | C=CCNC(=O)[CH]C#N + [NH2] | 3.263 |
| ethynyl | C#CC(N)C(=O)NCC=C | C#C[CH]C(=O)NCC=C + [NH2] | 3.075 |

Loss of water

| substituent | molecule | product | reaction enthalpy (eV) |
| --- | --- | --- | --- |
| chloro | NC(O)(Br)CCl | NC(Br)=CCl + O | 0.710 |
| H | CC(N)(O)Br | C=C(N)Br + O | 0.837 |
| isopropenyl | C=C(C)CC(N)(O)Br | C=C(C)C=C(N)Br + O | 0.612 |
| cyano | N#CCC(N)(O)Br | N#CC=C(N)Br + O | 0.492 |
| bromo | NC(O)(Br)CBr | NC(Br)=CBr + O | 0.719 |
| vinyl | C=CCC(N)(O)Br | C=CC=C(N)Br + O | 0.634 |
| 4-aminophenyl | Nc1ccc(CC(N)(O)Br)cc1 | NC(Br)=Cc1ccc(N)cc1 + O | 0.714 |